**Reaction enthalpies from bond strengths, computed (gas phase, 298.15 K, bond dissociation enthalpies in kJ/mol, ±3 kJ/mol)**

C=CC1CCN(CN)C(=O)C1 + chlorine, ClCl -> vinyl chloride, C=CCl + NCN1CCC(Cl)CC1=O: ΔH -93.4 kJ/mol
  broken: C-C in C=CC1CCN(CN)C(=O)C1 416.2, Cl-Cl in chlorine, ClCl 242.0
  formed: C-Cl in vinyl chloride, C=CCl 396.0, C-Cl in NCN1CCC(Cl)CC1=O 355.6

C=CC1CCN(Cc2ccccc2)C(=O)C1 + chloromethane, CCl -> CC1CCN(Cc2ccccc2)C(=O)C1 + vinyl chloride, C=CCl: ΔH -2.1 kJ/mol
  broken: C-C in C=CC1CCN(Cc2ccccc2)C(=O)C1 418.9, C-Cl in chloromethane, CCl 349.7
  formed: C-C in CC1CCN(Cc2ccccc2)C(=O)C1 374.7, C-Cl in vinyl chloride, C=CCl 396.0